## Vibrations of Cc1cccc(C(=O)NCCl)c1, C9H10ClNO, computed (isolated molecules, harmonic)

Frequencies (harmonic, cm-1): 22, 29, 45, 72, 132, 172, 213, 279, 314, 366, 385, 436, 480, 495, 520, 563, 670, 695, 705, 753, 776, 816, 883, 914, 939, 996, 1006, 1017, 1026, 1068, 1093, 1122, 1173, 1193, 1223, 1265, 1306, 1315, 1344, 1350, 1419, 1458, 1482, 1497, 1503, 1524, 1550, 1634, 1658, 1752, 3042, 3110, 3126, 3134, 3174, 3180, 3194, 3204, 3204, 3659
Zero-point energy: 109.6 kcal/mol
Entropy at 298.15 K (vibrations below 60 cm^-1 counted as 60): 457.0 J/(mol K)
Rotational constants (GHz): 2.140, 0.357, 0.320